## Deprotonation enthalpies (computed, isolated molecules, 298.15 K, ±0.5 kcal/mol)

### CC(C)(O)CO

ion formed: atom; deprotonation enthalpy (kcal/mol)
- CC(C)([O-])CO: O; 362.5
- CC(C)(O)C[O-]: O; 363.1

### COc1ccc(C2CCC(OC)C2=O)cc1

- COc1ccc([C-]2CCC(OC)C2=O)cc1: C; 345.1
- COc1ccc(C2CC[C-](OC)C2=O)cc1: C; 359.9

### CSc1cccc(C(=O)CN)c1

- CSc1cccc(C(=O)[CH-]N)c1: C; 355.2
- CSc1cccc(C(=O)C[NH-])c1: N; 377.4

### CCCC(O)CSC

- CCCC([O-])CSC: O; 368.9